**Computed conformers (gas phase, atoms numbered as in the SMILES, hydrogens last, from a machine-learned potential, ±0.4 kJ/mol)**

**NC(=O)[C@H]1N[C@H]1C(F)F**

conformer: shape | energy above the lowest (kJ/mol)
- 1: H10-N1-C2-O3 -171°; N1-C2-C4-N5 165°; N5-C6-C7-F8 -87°; hydrogen bond N5-H···O3 2.29 Å | 0.0
- 2: H10-N1-C2-O3 -168°; N1-C2-C4-N5 -2°; N5-C6-C7-F8 -82° | 0.1
- 3: H10-N1-C2-O3 15°; N1-C2-C4-N5 15°; N5-C6-C7-F8 166° | 11.1
- 4: H10-N1-C2-O3 180°; N1-C2-C4-N5 -116°; N5-C6-C7-F8 -92° | 18.7
- 5: H10-N1-C2-O3 -1°; N1-C2-C4-N5 48°; N5-C6-C7-F8 22° | 20.2

**Cc1cc2ccccc2c(F)c1C(C)C**

conformer: shape; energy above the lowest (kJ/mol)
- 1: C10-C12-C13-C14 -63°; 0.0
- 2: C10-C12-C13-C14 -131°; 8.0

**C#C[C@H](Cc1ccncc1)OC(C)=O**

conformer: shape | energy above the lowest (kJ/mol)
- 1: C2-C3-C4-C5 69°; C3-C4-C5-C6 80°; C2-C3-O11-C12 -155°; C3-O11-C12-C13 178° | 0.0
- 2: C2-C3-C4-C5 177°; C3-C4-C5-C6 -82°; C2-C3-O11-C12 -88°; C3-O11-C12-C13 -180° | 1.0
- 3: C2-C3-C4-C5 -178°; C3-C4-C5-C6 -80°; C2-C3-O11-C12 -128°; C3-O11-C12-C13 -175° | 1.0
- 4: C2-C3-C4-C5 64°; C3-C4-C5-C6 -100°; C2-C3-O11-C12 -80°; C3-O11-C12-C13 178° | 3.2
- 5: C2-C3-C4-C5 -59°; C3-C4-C5-C6 -85°; C2-C3-O11-C12 -79°; C3-O11-C12-C13 177° | 3.5

**CN(CC(F)F)C(=O)CO**

- 1: C1-N2-C3-C4 -91°; N2-C3-C4-F5 178°; C1-N2-C7-O8 172°; N2-C7-C9-O10 -180°; C7-C9-O10-H19 1°; hydrogen bond O10-H···O8 1.96 Å | 0.0
- 2: C1-N2-C3-C4 -71°; N2-C3-C4-F5 67°; C1-N2-C7-O8 176°; N2-C7-C9-O10 179°; C7-C9-O10-H19 2°; hydrogen bond O10-H···O8 1.95 Å | 6.5
- 3: C1-N2-C3-C4 76°; N2-C3-C4-F5 -177°; C1-N2-C7-O8 1°; N2-C7-C9-O10 -179°; C7-C9-O10-H19 0°; hydrogen bond O10-H···O8 1.95 Å | 8.8
- 4: C1-N2-C3-C4 -94°; N2-C3-C4-F5 179°; C1-N2-C7-O8 172°; N2-C7-C9-O10 -61°; C7-C9-O10-H19 -66° | 17.0
- 5: C1-N2-C3-C4 -99°; N2-C3-C4-F5 180°; C1-N2-C7-O8 177°; N2-C7-C9-O10 67°; C7-C9-O10-H19 67° | 17.8

**O=C[C@H](/C=C\c1ccco1)B(O)O**

- 1: O1-C2-C3-C4 177°; C2-C3-C4-C5 -63°; C4-C5-C6-C7 -179°; C2-C3-B11-O12 152°; C3-B11-O12-H21 177°; hydrogen bond O13-H···O1 1.93 Å | 0.0
- 2: O1-C2-C3-C4 -178°; C2-C3-C4-C5 -65°; C4-C5-C6-C7 -177°; C2-C3-B11-O12 147°; C3-B11-O12-H21 -7°; hydrogen bond O13-H···O1 1.98 Å | 3.9
- 3: O1-C2-C3-C4 12°; C2-C3-C4-C5 170°; C4-C5-C6-C7 178°; C2-C3-B11-O12 -58°; C3-B11-O12-H21 178° | 5.5
- 4: O1-C2-C3-C4 -134°; C2-C3-C4-C5 -75°; C4-C5-C6-C7 -175°; C2-C3-B11-O12 156°; C3-B11-O12-H21 -9° | 17.4

**N#C[C@H]1C[C@H](C(N)=O)CCC1=O**

- 1: C4-C5-C6-N7 122°; C5-C6-N7-H17 -178° | 0.0
- 2: C4-C5-C6-N7 163°; C5-C6-N7-H17 -178° | 3.6
- 3: C4-C5-C6-N7 72°; C5-C6-N7-H17 9° | 6.2
- 4: C4-C5-C6-N7 138°; C5-C6-N7-H17 176° | 12.2
- 5: C4-C5-C6-N7 -62°; C5-C6-N7-H17 -174° | 13.0